One bond to hydrogen stretched or pressed, calculated positions (Å) and forces (eV/Å, ±0.009). Atoms in the order of the SMILES, hydrogens last

molecule,bond,relaxed length (Å),length (Å),"force on H, away from its neighbour (eV/Å)",energy above the relaxed shape (eV)
C#C[C@@H]1C[C@@H]1N(C)C,C5–H13,1.09,1.00,3.60,0.14
C=CCC[C@@H](CO)C1CC1,C4–H17,1.09,1.31,-3.81,0.52
C[S@@](=O)[C@@H]1COC(=O)[C@H]1S(C)(=O)=O,C1–H14,1.09,1.30,-4.01,0.54
CC(=O)O[C@@H]1C[C@@H]1/C=C/Br,C1–H13,1.09,1.00,3.75,0.15
C=CC[C@@H]1COC(=O)[C@@H]1Cl,C1–H12,1.08,1.40,-4.75,1.04
CCOC(=O)CC(C)(C)C,C8–H20,1.08,0.96,6.30,0.36
C=C[C@@H](CC(=O)O)C[C@@H](C=C)C(=O)O,C8–H22,1.09,1.01,3.77,0.15

C#C[C@@H]1C[C@@H]1N(C)C

C1: at (0.35, 1.31, -2.83); force (-0.02, -0.02, 0.02)
C2: at (-0.41, 0.93, -1.97); force (0.01, 0.01, -0.02)
C3: at (-1.33, 0.47, -0.97); force (0.01, 0.04, -0.02)
C4: at (-1.44, 1.21, 0.35); force (0.01, 0.05, -0.01)
C5: at (-0.82, -0.15, 0.31); force (1.81, 2.61, -1.20)
N6: at (0.59, -0.25, 0.50); force (0.15, 0.06, -0.02)
C7: at (0.92, -0.24, 1.91); force (-0.03, 0.01, 0.00)
C8: at (1.12, -1.43, -0.16); force (-0.02, 0.02, 0.00)
H9: at (1.03, 1.64, -3.58); force (0.00, 0.01, -0.01)
H10: at (-2.25, 0.05, -1.36); force (0.01, 0.01, 0.01)
H11: at (-0.75, 2.03, 0.48); force (0.00, 0.00, -0.01)
H12: at (-2.42, 1.32, 0.78); force (0.01, -0.01, 0.00)
H13: at (-1.37, -0.91, 0.66); force (-1.99, -2.73, 1.25)
H14: at (0.49, -1.11, 2.45); force (0.01, -0.01, 0.01)
H15: at (0.54, 0.67, 2.37); force (0.00, -0.01, 0.00)
H16: at (2.00, -0.27, 2.03); force (0.01, 0.00, 0.00)
H17: at (2.20, -1.45, -0.04); force (0.01, -0.01, 0.00)
H18: at (0.70, -2.36, 0.26); force (0.01, -0.02, 0.00)
H19: at (0.89, -1.39, -1.22); force (0.01, 0.00, 0.00)

C=CCC[C@@H](CO)C1CC1

C1: at (-0.76, 1.79, -3.62); force (0.00, 0.02, 0.01)
C2: at (0.00, 0.94, -2.93); force (0.02, 0.02, -0.01)
C3: at (0.07, 0.90, -1.43); force (-0.28, -0.04, -0.07)
C4: at (-0.44, -0.44, -0.89); force (-2.94, -0.43, -1.09)
C5: at (-0.47, -0.54, 0.64); force (-0.26, -0.02, -0.05)
C6: at (-1.14, -1.86, 1.02); force (0.01, -0.01, 0.02)
O7: at (-1.33, -2.01, 2.42); force (0.02, 0.01, 0.00)
C8: at (0.90, -0.43, 1.25); force (0.06, 0.01, -0.05)
C9: at (1.07, 0.02, 2.69); force (0.00, 0.00, -0.03)
C10: at (1.50, 0.91, 1.56); force (0.01, -0.01, 0.00)
H11: at (-1.38, 2.53, -3.12); force (0.00, -0.01, 0.00)
H12: at (-0.78, 1.77, -4.70); force (0.00, -0.01, 0.00)
H13: at (0.61, 0.22, -3.46); force (0.00, -0.01, 0.00)
H14: at (-0.53, 1.71, -1.02); force (0.02, -0.02, -0.01)
H15: at (1.10, 1.05, -1.11); force (0.03, -0.04, 0.03)
H16: at (0.19, -1.25, -1.28); force (-0.19, -0.03, -0.08)
H17: at (-1.64, -0.65, -1.36); force (3.52, 0.59, 1.33)
H18: at (-1.09, 0.28, 1.03); force (0.02, -0.02, -0.02)
H19: at (-2.13, -1.92, 0.58); force (0.00, 0.01, -0.01)
H20: at (-0.54, -2.69, 0.62); force (-0.01, 0.00, 0.00)
H21: at (-0.48, -1.87, 2.84); force (-0.01, -0.01, 0.00)
H22: at (1.60, -1.19, 0.91); force (0.00, -0.01, 0.00)
H23: at (1.83, -0.45, 3.29); force (-0.01, 0.00, -0.01)
H24: at (0.17, 0.30, 3.22); force (0.00, 0.00, 0.01)
H25: at (0.90, 1.78, 1.36); force (-0.01, 0.01, 0.00)
H26: at (2.56, 1.04, 1.40); force (0.00, 0.00, 0.00)

C[S@@](=O)[C@@H]1COC(=O)[C@H]1S(C)(=O)=O

C1: at (0.87, -1.79, -2.13); force (1.72, -0.13, 3.04)
S2: at (0.30, -0.12, -2.44); force (0.13, 0.03, 0.16)
O3: at (-0.71, -0.20, -3.52); force (-0.03, -0.06, -0.02)
C4: at (-0.64, 0.02, -0.88); force (0.00, 0.02, 0.00)
C5: at (-1.63, 1.18, -0.96); force (-0.02, 0.00, -0.01)
O6: at (-0.99, 2.30, -0.33); force (-0.01, 0.00, 0.00)
C7: at (0.04, 1.92, 0.43); force (0.01, 0.01, 0.02)
O8: at (0.66, 2.66, 1.14); force (0.00, 0.01, 0.00)
C9: at (0.30, 0.43, 0.25); force (0.00, 0.00, -0.02)
S10: at (-0.11, -0.52, 1.71); force (0.05, -0.01, -0.02)
C11: at (0.95, 0.12, 2.97); force (-0.02, -0.01, 0.02)
O12: at (-1.47, -0.22, 2.04); force (-0.05, 0.01, 0.01)
O13: at (0.28, -1.87, 1.43); force (0.00, 0.01, 0.02)
H14: at (1.50, -1.86, -0.99); force (-1.94, 0.17, -3.51)
H15: at (0.00, -2.45, -2.13); force (0.04, -0.04, 0.17)
H16: at (1.54, -2.06, -2.95); force (0.10, -0.01, 0.15)
H17: at (-1.15, -0.93, -0.71); force (0.00, -0.01, 0.00)
H18: at (-1.86, 1.45, -1.99); force (-0.01, 0.00, 0.00)
H19: at (-2.54, 0.95, -0.41); force (0.01, 0.00, 0.00)
H20: at (1.35, 0.27, 0.04); force (-0.01, 0.01, 0.00)
H21: at (1.98, -0.07, 2.69); force (0.01, 0.00, 0.00)
H22: at (0.75, 1.18, 3.09); force (0.00, 0.00, 0.00)
H23: at (0.68, -0.43, 3.87); force (0.01, 0.01, -0.01)

CC(=O)O[C@@H]1C[C@@H]1/C=C/Br

C1: at (0.57, 2.56, -1.36); force (-3.21, 0.65, -1.33)
C2: at (-0.23, 1.29, -1.31); force (-0.08, 0.02, -0.07)
O3: at (-0.41, 0.53, -2.21); force (0.00, 0.00, 0.02)
O4: at (-0.74, 1.09, -0.06); force (0.01, 0.00, 0.01)
C5: at (-1.41, -0.13, 0.10); force (-0.01, 0.01, -0.04)
C6: at (-1.57, -0.59, 1.50); force (-0.03, -0.02, 0.03)
C7: at (-0.61, -1.31, 0.57); force (0.02, 0.00, 0.01)
C8: at (0.84, -1.15, 0.79); force (-0.01, 0.04, 0.01)
C9: at (1.72, -2.09, 0.48); force (0.01, -0.05, -0.01)
Br10: at (3.57, -1.87, 0.76); force (0.01, 0.00, 0.00)
H11: at (0.10, 3.33, -0.76); force (-0.07, 0.01, -0.04)
H12: at (0.67, 2.87, -2.40); force (-0.06, 0.01, -0.01)
H13: at (1.48, 2.37, -0.99); force (3.41, -0.67, 1.41)
H14: at (-2.19, -0.30, -0.62); force (0.01, 0.00, 0.01)
H15: at (-1.12, 0.03, 2.26); force (0.01, 0.00, 0.00)
H16: at (-2.48, -1.08, 1.78); force (0.01, 0.00, 0.00)
H17: at (-0.92, -2.27, 0.19); force (-0.01, -0.01, 0.00)
H18: at (1.18, -0.21, 1.21); force (0.00, 0.00, 0.00)
H19: at (1.47, -3.05, 0.05); force (0.00, 0.01, 0.00)

C=CC[C@@H]1COC(=O)[C@@H]1Cl

C1: at (0.07, 2.92, -0.16); force (4.03, -0.14, -0.27)
C2: at (-0.60, 1.94, 0.44); force (0.49, -0.09, 0.00)
C3: at (0.05, 0.73, 1.03); force (-0.03, -0.03, 0.03)
C4: at (-0.35, -0.54, 0.30); force (0.01, 0.01, -0.02)
C5: at (0.21, -1.83, 0.88); force (-0.03, -0.01, 0.01)
O6: at (0.09, -2.80, -0.18); force (-0.01, 0.00, 0.02)
C7: at (-0.01, -2.18, -1.38); force (0.01, 0.01, -0.02)
O8: at (-0.15, -2.77, -2.41); force (0.00, 0.00, 0.00)
C9: at (0.07, -0.68, -1.16); force (-0.01, 0.01, -0.01)
Cl10: at (1.78, -0.22, -1.42); force (0.01, -0.01, 0.00)
H11: at (-0.45, 3.78, -0.58); force (0.28, 0.07, -0.06)
H12: at (1.47, 2.89, -0.26); force (-4.74, 0.10, 0.36)
H13: at (-1.68, 1.99, 0.50); force (0.01, 0.08, -0.04)
H14: at (-0.25, 0.62, 2.08); force (0.00, 0.00, 0.01)
H15: at (1.13, 0.84, 1.01); force (-0.02, 0.03, -0.02)
H16: at (-1.44, -0.62, 0.29); force (-0.01, -0.01, 0.00)
H17: at (-0.35, -2.20, 1.73); force (0.01, 0.00, 0.00)
H18: at (1.26, -1.73, 1.14); force (0.02, 0.00, 0.00)
H19: at (-0.52, -0.13, -1.88); force (0.00, 0.00, 0.01)

CCOC(=O)CC(C)(C)C

C1: at (2.54, -0.52, 2.02); force (-0.02, 0.00, -0.01)
C2: at (1.32, -1.32, 2.43); force (0.01, 0.01, 0.01)
O3: at (0.14, -0.83, 1.78); force (0.01, 0.00, 0.00)
C4: at (-0.05, -1.25, 0.52); force (-0.03, 0.04, 0.00)
O5: at (0.68, -2.03, -0.04); force (0.02, -0.02, -0.02)
C6: at (-1.27, -0.62, -0.10); force (-0.02, -0.02, -0.02)
C7: at (-0.93, 0.55, -1.05); force (0.02, -0.14, 0.09)
C8: at (-0.09, 1.60, -0.31); force (-0.86, -4.71, 3.59)
C9: at (-2.25, 1.18, -1.49); force (0.02, 0.02, -0.04)
C10: at (-0.16, 0.05, -2.27); force (-0.02, 0.01, 0.01)
H11: at (3.41, -0.86, 2.58); force (0.01, -0.01, 0.01)
H12: at (2.39, 0.54, 2.24); force (0.00, 0.01, 0.00)
H13: at (2.74, -0.65, 0.96); force (0.00, 0.00, 0.00)
H14: at (1.44, -2.37, 2.19); force (0.00, 0.00, 0.00)
H15: at (1.11, -1.21, 3.49); force (0.00, -0.01, -0.01)
H16: at (-1.93, -0.27, 0.69); force (0.01, 0.00, 0.00)
H17: at (-1.79, -1.40, -0.67); force (0.00, 0.00, 0.01)
H18: at (-0.60, 1.94, 0.60); force (0.00, -0.09, 0.04)
H19: at (0.88, 1.21, -0.03); force (-0.04, -0.08, 0.06)
H20: at (0.05, 2.36, -0.88); force (0.92, 4.99, -3.74)
H21: at (-2.87, 0.44, -2.00); force (0.01, 0.01, 0.00)
H22: at (-2.06, 2.00, -2.18); force (-0.01, -0.01, 0.00)
H23: at (-2.80, 1.57, -0.64); force (-0.01, 0.00, 0.02)
H24: at (-0.76, -0.67, -2.83); force (0.01, 0.01, 0.00)
H25: at (0.77, -0.43, -1.99); force (-0.01, 0.00, 0.00)
H26: at (0.06, 0.89, -2.93); force (0.00, -0.01, 0.00)

C=C[C@@H](CC(=O)O)C[C@@H](C=C)C(=O)O

C1: at (-1.43, -2.60, 0.35); force (0.00, 0.00, -0.01)
C2: at (-1.44, -1.28, 0.55); force (-0.01, 0.00, -0.01)
C3: at (-0.98, -0.28, -0.47); force (-0.03, -0.06, 0.04)
C4: at (-2.13, 0.65, -0.82); force (0.00, 0.01, 0.01)
C5: at (-1.86, 1.50, -2.04); force (0.00, 0.00, -0.02)
O6: at (-0.99, 1.32, -2.85); force (0.00, 0.00, 0.03)
O7: at (-2.76, 2.50, -2.15); force (0.01, -0.01, 0.00)
C8: at (0.23, 0.53, 0.02); force (-0.88, -2.22, 2.60)
C9: at (1.44, -0.33, 0.35); force (0.00, -0.06, 0.05)
C10: at (2.76, 0.40, 0.36); force (-0.02, -0.02, 0.01)
C11: at (2.91, 1.73, 0.32); force (0.00, 0.01, -0.01)
C12: at (1.31, -0.97, 1.72); force (0.01, 0.01, -0.02)
O13: at (0.69, -0.52, 2.66); force (0.01, -0.01, 0.00)
O14: at (2.03, -2.11, 1.81); force (0.00, -0.02, 0.04)
H15: at (-1.78, -3.29, 1.11); force (0.00, -0.01, 0.01)
H16: at (-1.08, -3.03, -0.58); force (0.00, 0.00, 0.00)
H17: at (-1.78, -0.89, 1.50); force (0.00, 0.00, 0.00)
H18: at (-0.68, -0.82, -1.37); force (0.00, 0.00, 0.01)
H19: at (-3.03, 0.07, -1.04); force (0.00, 0.00, 0.00)
H20: at (-2.39, 1.31, 0.01); force (0.00, 0.00, 0.00)
H21: at (-2.54, 2.96, -2.97); force (0.00, 0.00, 0.00)
H22: at (0.49, 1.17, -0.71); force (0.96, 2.39, -2.75)
H23: at (-0.05, 1.12, 0.90); force (-0.02, -0.04, 0.05)
H24: at (1.52, -1.15, -0.37); force (0.00, 0.01, 0.01)
H25: at (3.63, -0.23, 0.44); force (0.00, 0.00, 0.00)
H26: at (2.07, 2.40, 0.26); force (-0.01, 0.01, 0.00)
H27: at (3.89, 2.17, 0.35); force (0.00, 0.00, 0.00)
H28: at (1.94, -2.42, 2.72); force (0.00, 0.01, -0.02)